Calculated enthalpies of isomers (isolated molecules, 298.15 K, ±0.2 kcal/mol)

C9H17NO

{"isomer": "C/N=C(/CC(C)(C)C)C(C)=O", "enthalpy_above_the_lowest_of_these_kcal_per_mol": 4.8}
{"isomer": "C/N=C(\\CC(C)(C)C)C(C)=O", "enthalpy_above_the_lowest_of_these_kcal_per_mol": 0.0}

C14H25NO2S

{"isomer": "CC(=O)S[C@]1(N(C)C)CCCC[C@H]2COC[C@]21C", "enthalpy_above_the_lowest_of_these_kcal_per_mol": 3.3}
{"isomer": "CC(=O)S[C@]1(N(C)C)CCCC[C@@H]2COC[C@]21C", "enthalpy_above_the_lowest_of_these_kcal_per_mol": 3.0}
{"isomer": "CC(=O)S[C@]1(N(C)C)CCCC[C@@H]2COC[C@@]21C", "enthalpy_above_the_lowest_of_these_kcal_per_mol": 1.6}
{"isomer": "CC(=O)S[C@]1(N(C)C)CCCC[C@H]2COC[C@@]21C", "enthalpy_above_the_lowest_of_these_kcal_per_mol": 0.0}